# Acidities, calculated (isolated molecules, 298.15 K, ±0.6 kcal/mol)

## CC(=O)Oc1ccc2ccc(C3CC3)cc2n1

ion formed,atom,deprotonation enthalpy (kcal/mol)
[CH2-]C(=O)Oc1ccc2ccc(C3CC3)cc2n1,C,357.5

## CC(=O)Oc1ccc2ccc(C=O)nc2c1

ion formed,atom,deprotonation enthalpy (kcal/mol)
[CH2-]C(=O)Oc1ccc2ccc(C=O)nc2c1,C,353.2

## CC(=O)Oc1ccc2ccc(CN)nc2c1

ion formed,atom,deprotonation enthalpy (kcal/mol)
[CH2-]C(=O)Oc1ccc2ccc(CN)nc2c1,C,357.1
CC(=O)Oc1ccc2ccc(C[NH-])nc2c1,N,381.1

## CC(=O)Oc1ccc2ccc(CO)cc2n1

ion formed,atom,deprotonation enthalpy (kcal/mol)
[CH2-]C(=O)Oc1ccc2ccc(CO)cc2n1,C,355.1
CC(=O)Oc1ccc2ccc(C[O-])cc2n1,O,363.0

## CC(=O)Oc1ccc2ccc(F)nc2c1

ion formed,atom,deprotonation enthalpy (kcal/mol)
[CH2-]C(=O)Oc1ccc2ccc(F)nc2c1,C,355.3

## CC(=O)Oc1ccc2ccc(N)nc2c1

ion formed,atom,deprotonation enthalpy (kcal/mol)
CC(=O)Oc1ccc2ccc([NH-])nc2c1,N,350.8
[CH2-]C(=O)Oc1ccc2ccc(N)nc2c1,C,360.1

## CC(=O)Oc1ccc2ccc(O)cc2n1

ion formed,atom,deprotonation enthalpy (kcal/mol)
CC(=O)Oc1ccc2ccc([O-])cc2n1,O,335.1
[CH2-]C(=O)Oc1ccc2ccc(O)cc2n1,C,356.6

## CC(=O)Oc1ccc2ccc(S)nc2c1

ion formed,atom,deprotonation enthalpy (kcal/mol)
CC(=O)Oc1ccc2ccc([S-])nc2c1,S,332.9
[CH2-]C(=O)Oc1ccc2ccc(S)nc2c1,C,356.3

## CC(=O)Oc1ccc2ccc([N+](=O)[O-])nc2c1

ion formed,atom,deprotonation enthalpy (kcal/mol)
[CH2-]C(=O)Oc1ccc2ccc([N+](=O)[O-])nc2c1,C,350.4

## CC(=O)Oc1ccc2cccnc2c1

ion formed,atom,deprotonation enthalpy (kcal/mol)
[CH2-]C(=O)Oc1ccc2cccnc2c1,C,358.0

## CC(=O)c1ccc2ccc(Br)nc2c1

ion formed,atom,deprotonation enthalpy (kcal/mol)
[CH2-]C(=O)c1ccc2ccc(Br)nc2c1,C,355.9

## CC(=O)c1ccc2ccc(C#N)cc2n1

ion formed,atom,deprotonation enthalpy (kcal/mol)
[CH2-]C(=O)c1ccc2ccc(C#N)cc2n1,C,352.9